Tautomers (calculated, isolated molecules, 298.15 K, from a machine-learned potential, ±1.7 kJ/mol)

tautomer A,tautomer B,ΔH (A to B) (kJ/mol),ΔG (A to B) (kJ/mol)
CC(=O)S(C)(=O)=O,C=C(O)S(C)(=O)=O,41.1,45.8
C=CC(C=O)OC(C)=O,C=CC(=CO)OC(=C)O,120.9,125.8
C=CC(C=O)OC(C)=O,C=CC(C=O)OC(=C)O,111.8,114.5
C=CC(C=O)OC(C)=O,C=CC(=CO)OC(C)=O,23.2,27.5
COC(=O)C(N)C(N)=O,COC(O)C(=N)C(N)=O,78.6,80.4
COC(=O)C(N)C(N)=O,COC(O)=C(N)C(=N)O,81.6,87.0
COC(=O)C(N)C(N)=O,COC(=O)C(=N)C(N)O,91.8,92.5
COC(=O)C(N)C(N)=O,COC(=O)C(N)C(=N)O,54.1,55.1